Calculated bonds broken and formed (isolated molecules, 298.15 K, bond dissociation enthalpies in kJ/mol, machine-learned potential, ±1.9 kJ/mol)

CP(C)COC=O + F -> O=COCF + CPC; broken C-P in CP(C)COC=O 296.9, F-H in F 570.3; formed C-F in O=COCF 479.2, P-H in CPC 335.3; ΔH 867.2 - 814.5 = 52.7 kJ/mol

CS(=O)COC=O + O -> CS(=O)CO + O=CO; broken C-O in CS(=O)COC=O 364.0, O-H in O 496.4; formed C-O in CS(=O)CO 401.7, O-H in O=CO 468.6; ΔH 860.4 - 870.3 = -9.9 kJ/mol